# Calculated bond dissociation enthalpies (gas phase, 298.15 K, ±1.9 kJ/mol)

## C=CCC(CSC)=NC

bond: radicals formed; bond dissociation enthalpy (kJ/mol)
C-C: [CH]=C + [CH2]C(CSC)=NC; 380
C-C: [CH2]C=C + CN=[C]CSC; 309
C-C: C=CC[C]=NC + [CH2]SC; 340
C-S: [CH2]C(CC=C)=NC + C[S]; 268
C-S: C=CCC(C[S])=NC + [CH3]; 313
C-N: C=CCC(=[N])CSC + [CH3]; 302
C-H: [CH]=CCC(CSC)=NC + [H]; 468
C-H: C=[C]CC(CSC)=NC + [H]; 450
C-H: C=C[CH]C(CSC)=NC + [H]; 354
C-H: C=CCC([CH]SC)=NC + [H]; 354
C-H: [CH2]SCC(CC=C)=NC + [H]; 393
C-H: [CH2]N=C(CC=C)CSC + [H]; 365

## C=CCC(N)=NC

C-C: [CH]=C + [CH2]C(N)=NC; 393
C-C: [CH2]C=C + CN=[C]N; 320
C-N: C=CC[C]=NC + [NH2]; 406
C-N: C=CCC(=[N])N + [CH3]; 327
C-H: [CH]=CCC(N)=NC + [H]; 465
C-H: C=[C]CC(N)=NC + [H]; 453
C-H: C=C[CH]C(N)=NC + [H]; 353
N-H: C=CCC([NH])=NC + [H]; 413
C-H: [CH2]N=C(N)CC=C + [H]; 373